Bond dissociation enthalpy by substituent (computed, gas phase, 298.15 K, ±0.5 kcal/mol)

substituent	molecule	product	bond dissociation enthalpy (kcal/mol)
cyano	N#CN1CCOC(F)C1	N#CN1[CH]C(F)OCC1 + [H]	94.0
carboxy	O=C(O)N1CCOC(F)C1	O=C(O)N1[CH]C(F)OCC1 + [H]	93.4
methyl	CN1CCOC(F)C1	CN1[CH]C(F)OCC1 + [H]	91.1
H	FC1CNCCO1	FC1[CH]NCCO1 + [H]	92.6
vinyl	C=CN1CCOC(F)C1	C=CN1[CH]C(F)OCC1 + [H]	90.1